Deprotonation enthalpies (computed, isolated molecules, 298.15 K, from a machine-learned potential, ±2 kJ/mol)

c1n[nH]c(COc2nc[nH]n2)n1

ion formed: atom | deprotonation enthalpy (kJ/mol)
- c1n[nH]c(COc2nc[n-]n2)n1: N | 1370
- c1n[n-]c(COc2nc[nH]n2)n1: N | 1443

c1n[nH]c2c1C1CCCCCC1C2

- c1n[n-]c2c1C1CCCCCC1C2: N | 1481

c1n[nH]c2c1CC2

- c1n[n-]c2c1CC2: N | 1481

c1n[nH]c2c1CCC1CCNCC21

- c1n[n-]c2c1CCC1CCNCC21: N | 1476
- c1n[nH]c2c1CCC1CC[N-]CC21: N | 1598